Proton affinities (calculated, isolated molecules, 298.15 K, ±0.6 kcal/mol)

CC(C)(C)CNS(=O)(=O)CBr

ion formed	atom	proton affinity (kcal/mol)
CC(C)(C)CNS(=O)(=[OH+])CBr	O	192.0

CC(C)(C)CNS(=O)(=O)CC(=O)O

ion formed	atom	proton affinity (kcal/mol)
CC(C)(C)CNS(=O)(=[OH+])CC(=O)O	O	198.8
CC(C)(C)CNS(=O)(=O)CC(O)=[OH+]	O	198.0

CC(C)(C)CNS(=O)(=O)CC(C)(C)C

ion formed	atom	proton affinity (kcal/mol)
CC(C)(C)CNS(=O)(=[OH+])CC(C)(C)C	O	201.1

CC(C)(C)CNS(=O)(=O)CC(F)(F)F

ion formed	atom	proton affinity (kcal/mol)
CC(C)(C)CNS(=O)(=[OH+])CC(F)(F)F	O	189.6

CC(C)(C)CNS(=O)(=O)CC(N)=O

ion formed	atom	proton affinity (kcal/mol)
CC(C)(C)CNS(=O)(=O)CC(N)=[OH+]	O	210.5

CC(C)(C)CNS(=O)(=O)CC=O

ion formed	atom	proton affinity (kcal/mol)
CC(C)(C)CNS(=O)(=[OH+])CC=O	O	197.4

CC(C)(C)CNS(=O)(=O)CCN

ion formed	atom	proton affinity (kcal/mol)
CC(C)(C)CNS(=O)(=O)CC[NH3+]	N	223.9

CC(C)(C)CNS(=O)(=O)CCO

ion formed	atom	proton affinity (kcal/mol)
CC(C)(C)CNS(=O)(=[OH+])CCO	O	205.4

CC(C)(C)CNS(=O)(=O)CF

ion formed	atom	proton affinity (kcal/mol)
CC(C)(C)CNS(=O)(=[OH+])CF	O	189.3

CC(C)(C)CNS(=O)(=O)CO

ion formed	atom	proton affinity (kcal/mol)
CC(C)(C)CNS(=O)(=[OH+])CO	O	194.1

CC(C)(C)CNS(=O)(=O)CS(C)(=O)=O

ion formed	atom	proton affinity (kcal/mol)
CC(C)(C)CNS(=O)(=O)CS(C)(=O)=[OH+]	O	195.2
CC(C)(C)CNS(=O)(=[OH+])CS(C)(=O)=O	O	195.1

CC(C)(C)CNS(=O)(=O)C[N+](=O)[O-]

ion formed	atom	proton affinity (kcal/mol)
CC(C)(C)CNS(=O)(=[OH+])C[N+](=O)[O-]	O	186.8